Bonds broken and formed (computed, gas phase, 298.15 K, bond dissociation enthalpies in kcal/mol, ±0.5 kcal/mol)

CC(=S)OCP(C)C + S -> CC(=S)OCS + CPC; broken C-P in CC(=S)OCP(C)C 71.0, S-H in S 90.9; formed C-S in CC(=S)OCS 74.4, P-H in CPC 80.1; ΔH 161.9 - 154.5 = 7.4 kcal/mol